## Calculated bonds broken and formed (gas phase, 298.15 K, bond dissociation enthalpies in kJ/mol, ±2 kJ/mol)

Cc1ccc(CN)s1 + [H][H] (hydrogen) → Cc1cccs1 (2-methylthiophene) + CN (methylamine)
Broken: C-C in Cc1ccc(CN)s1 419, H-H in [H][H] (hydrogen) 435
Formed: C-H in Cc1cccs1 (2-methylthiophene) 492, C-H in CN (methylamine) 388
ΔH = 854 - 880 = -26 kJ/mol

Cc1ccc(N(C)C)s1 + S (hydrogen sulfide) → CS (methanethiol) + CNc1ccc(C)s1
Broken: C-N in Cc1ccc(N(C)C)s1 253, S-H in S (hydrogen sulfide) 380
Formed: C-S in CS (methanethiol) 311, N-H in CNc1ccc(C)s1 321
ΔH = 633 - 632 = 1 kJ/mol

Clc1ccc(Cl)s1 + CCl (chloromethane) → C (methane) + Clc1cc(Cl)c(Cl)s1
Broken: H-C in Clc1ccc(Cl)s1 490, C-Cl in CCl (chloromethane) 350
Formed: H-C in C (methane) 438, C-Cl in Clc1cc(Cl)c(Cl)s1 411
ΔH = 840 - 849 = -9 kJ/mol

FC(F)(F)c1ccc(Cl)s1 + O (water) → OC(F)(F)F + Clc1cccs1 (2-chlorothiophene)
Broken: C-C in FC(F)(F)c1ccc(Cl)s1 472, O-H in O (water) 496
Formed: C-O in OC(F)(F)F 480, C-H in Clc1cccs1 (2-chlorothiophene) 493
ΔH = 968 - 973 = -5 kJ/mol

N#Cc1ccc(N)s1 + ClCl (chlorine) → N#Cc1ccc(Cl)s1 + NCl
Broken: C-N in N#Cc1ccc(N)s1 446, Cl-Cl in ClCl (chlorine) 242
Formed: C-Cl in N#Cc1ccc(Cl)s1 407, N-Cl in NCl 256
ΔH = 688 - 663 = 25 kJ/mol